## Conformers, calculated (gas phase, atoms numbered as in the SMILES, hydrogens last, machine-learned potential, ±0.4 kJ/mol)

### CC[C@H](OC(C)(C)C)[C@H]1CCO1

conformer: shape | ΔE (kJ/mol)
1: C1-C2-C3-O4 60°; C2-C3-O4-C5 109°; C3-O4-C5-C6 -177°; C2-C3-C9-C10 88° | 0.0
2: C1-C2-C3-O4 -172°; C2-C3-O4-C5 111°; C3-O4-C5-C6 64°; C2-C3-C9-C10 79° | 0.1
3: C1-C2-C3-O4 55°; C2-C3-O4-C5 103°; C3-O4-C5-C6 -175°; C2-C3-C9-C10 -160° | 2.9
4: C1-C2-C3-O4 -163°; C2-C3-O4-C5 103°; C3-O4-C5-C6 68°; C2-C3-C9-C10 -168° | 7.3

### CC[C@H](OC(C)(C)C)[C@@H]1CCO1

1: C1-C2-C3-O4 -67°; C2-C3-O4-C5 134°; C3-O4-C5-C6 -67°; C2-C3-C9-C10 52° | 0.0
2: C1-C2-C3-O4 59°; C2-C3-O4-C5 112°; C3-O4-C5-C6 -178°; C2-C3-C9-C10 -62° | 0.7
3: C1-C2-C3-O4 -176°; C2-C3-O4-C5 103°; C3-O4-C5-C6 68°; C2-C3-C9-C10 161° | 2.2
4: C1-C2-C3-O4 -156°; C2-C3-O4-C5 111°; C3-O4-C5-C6 65°; C2-C3-C9-C10 59° | 4.4
5: C1-C2-C3-O4 -174°; C2-C3-O4-C5 112°; C3-O4-C5-C6 64°; C2-C3-C9-C10 -74° | 4.6

### O=C(O)CCSCc1ccc(F)cc1

1: O1-C2-O3-H15 1°; O1-C2-C4-C5 22°; C2-C4-C5-S6 71°; C4-C5-S6-C7 -101°; C5-S6-C7-C8 -58° | 0.0
2: O1-C2-O3-H15 0°; O1-C2-C4-C5 -5°; C2-C4-C5-S6 179°; C4-C5-S6-C7 -92°; C5-S6-C7-C8 59° | 3.4
3: O1-C2-O3-H15 -1°; O1-C2-C4-C5 -8°; C2-C4-C5-S6 174°; C4-C5-S6-C7 65°; C5-S6-C7-C8 54° | 3.4
4: O1-C2-O3-H15 0°; O1-C2-C4-C5 39°; C2-C4-C5-S6 66°; C4-C5-S6-C7 68°; C5-S6-C7-C8 54° | 3.7

### C=C/C=C\O[C@H](C=C)B(O)O

1: C1-C2-C3-C4 178°; C3-C4-O5-C6 172°; C4-O5-C6-C7 -77°; O5-C6-C7-C8 -5°; O5-C6-B9-O10 0° | 0.0
2: C1-C2-C3-C4 -179°; C3-C4-O5-C6 -177°; C4-O5-C6-C7 -66°; O5-C6-C7-C8 130°; O5-C6-B9-O10 3° | 5.3
3: C1-C2-C3-C4 179°; C3-C4-O5-C6 -173°; C4-O5-C6-C7 -166°; O5-C6-C7-C8 134°; O5-C6-B9-O10 16° | 13.7
4: C1-C2-C3-C4 179°; C3-C4-O5-C6 180°; C4-O5-C6-C7 -67°; O5-C6-C7-C8 133°; O5-C6-B9-O10 38° | 32.1
5: C1-C2-C3-C4 180°; C3-C4-O5-C6 -179°; C4-O5-C6-C7 -170°; O5-C6-C7-C8 -6°; O5-C6-B9-O10 9° | 32.8

### NCC(=O)/C=C/[C@H](O)[N+](=O)[O-]

1: H12-N1-C2-C3 56°; N1-C2-C3-O4 0°; C2-C3-C5-C6 -178°; C5-C6-C7-O8 -5°; C6-C7-O8-H19 -85°; hydrogen bond O8-H···O11 2.07 Å | 0.0
2: H12-N1-C2-C3 56°; N1-C2-C3-O4 -1°; C2-C3-C5-C6 179°; C5-C6-C7-O8 122°; C6-C7-O8-H19 -63° | 3.6
3: H12-N1-C2-C3 61°; N1-C2-C3-O4 2°; C2-C3-C5-C6 180°; C5-C6-C7-O8 -130°; C6-C7-O8-H19 -71° | 4.3
4: H12-N1-C2-C3 148°; N1-C2-C3-O4 -13°; C2-C3-C5-C6 1°; C5-C6-C7-O8 -5°; C6-C7-O8-H19 -80° | 4.5
5: H12-N1-C2-C3 -165°; N1-C2-C3-O4 -136°; C2-C3-C5-C6 -176°; C5-C6-C7-O8 -4°; C6-C7-O8-H19 -74° | 5.7

19
NCC(=O)/C=C/[C@H](O)[N+](=O)[O-] conformer 1, 0.0 kJ/mol
N -3.494 0.043 1.726
C -2.487 -0.431 0.808
C -1.242 0.426 0.682
O -1.095 1.447 1.318
C -0.210 -0.067 -0.275
C 0.936 0.592 -0.436
C 1.997 0.145 -1.396
O 1.764 -1.052 -2.028
N 3.291 0.046 -0.582
O 3.833 1.091 -0.287
O 3.646 -1.075 -0.257
H -3.769 0.982 1.468
H -3.094 0.129 2.651
H -2.167 -1.437 1.095
H -2.916 -0.536 -0.193
H -0.413 -0.966 -0.843
H 1.127 1.499 0.124
H 2.207 0.915 -2.136
H 2.084 -1.749 -1.439

19
NCC(=O)/C=C/[C@H](O)[N+](=O)[O-] conformer 2, 3.6 kJ/mol
N 3.433 -1.079 -1.249
C 2.401 -0.213 -0.732
C 1.072 -0.873 -0.418
O 0.876 -2.054 -0.606
C 0.016 0.027 0.133
C -1.190 -0.456 0.429
C -2.356 0.324 0.961
O -3.473 0.243 0.159
N -1.933 1.776 1.117
O -1.398 2.087 2.166
O -2.110 2.504 0.155
H 3.098 -1.545 -2.082
H 3.618 -1.819 -0.584
H 2.751 0.280 0.180
H 2.205 0.596 -1.441
H 0.270 1.070 0.284
H -1.393 -1.507 0.260
H -2.632 0.002 1.961
H -3.255 0.635 -0.694

19
NCC(=O)/C=C/[C@H](O)[N+](=O)[O-] conformer 3, 4.3 kJ/mol
N -1.369 -2.368 2.821
C -0.328 -1.808 1.993
C -0.732 -0.645 1.109
O -1.851 -0.180 1.122
C 0.338 -0.098 0.223
C 0.089 0.921 -0.599
C 1.125 1.510 -1.502
O 1.227 2.880 -1.423
N 0.728 1.118 -2.928
O 0.005 1.903 -3.520
O 1.117 0.043 -3.340
H -2.113 -2.725 2.236
H -1.792 -1.634 3.375
H 0.501 -1.466 2.620
H 0.095 -2.585 1.351
H 1.320 -0.555 0.264
H -0.901 1.363 -0.626
H 2.105 1.069 -1.352
H 0.435 3.257 -1.824

19
NCC(=O)/C=C/[C@H](O)[N+](=O)[O-] conformer 4, 4.5 kJ/mol
N -1.320 -2.876 -1.768
C -0.975 -1.810 -0.853
C 0.155 -0.976 -1.416
O 0.801 -1.356 -2.371
C 0.503 0.311 -0.765
C -0.107 0.790 0.320
C 0.291 2.094 0.952
O 1.385 2.714 0.408
N 0.560 1.772 2.426
O -0.413 1.584 3.130
O 1.728 1.679 2.761
H -1.636 -3.697 -1.275
H -0.505 -3.122 -2.315
H -1.836 -1.159 -0.683
H -0.641 -2.152 0.135
H 1.311 0.858 -1.231
H -0.928 0.273 0.800
H -0.544 2.791 0.977
H 2.171 2.283 0.768

### NCC(=O)/C=C\[C@H](O)[N+](=O)[O-]

1: H12-N1-C2-C3 -59°; N1-C2-C3-O4 -1°; C2-C3-C5-C6 176°; C5-C6-C7-O8 30°; C6-C7-O8-H19 -43°; hydrogen bond O8-H···O4 1.69 Å | 0.0
2: H12-N1-C2-C3 153°; N1-C2-C3-O4 -11°; C2-C3-C5-C6 174°; C5-C6-C7-O8 31°; C6-C7-O8-H19 -45°; hydrogen bond O8-H···O4 1.70 Å | 3.3
3: H12-N1-C2-C3 59°; N1-C2-C3-O4 0°; C2-C3-C5-C6 176°; C5-C6-C7-O8 -155°; C6-C7-O8-H19 -170° | 4.8
4: H12-N1-C2-C3 -76°; N1-C2-C3-O4 141°; C2-C3-C5-C6 169°; C5-C6-C7-O8 39°; C6-C7-O8-H19 -44°; hydrogen bond O8-H···O4 1.69 Å | 5.7
5: H12-N1-C2-C3 -164°; N1-C2-C3-O4 -142°; C2-C3-C5-C6 -178°; C5-C6-C7-O8 23°; C6-C7-O8-H19 -43°; hydrogen bond O8-H···O4 1.70 Å | 6.2

19
NCC(=O)/C=C\[C@H](O)[N+](=O)[O-] conformer 1, 0.0 kJ/mol
N 0.409 -1.680 -3.013
C -0.533 -1.379 -1.966
C -0.084 -0.360 -0.935
O 1.025 0.139 -1.000
C -1.085 -0.065 0.120
C -0.981 0.719 1.204
C 0.174 1.562 1.685
O 1.028 2.082 0.774
N 0.911 0.637 2.692
O 0.360 0.485 3.772
O 1.938 0.108 2.323
H 0.639 -0.837 -3.524
H 1.280 -2.001 -2.611
H -0.793 -2.293 -1.425
H -1.470 -1.019 -2.398
H -2.023 -0.593 -0.002
H -1.831 0.739 1.874
H -0.199 2.358 2.323
H 1.236 1.397 0.108

19
NCC(=O)/C=C\[C@H](O)[N+](=O)[O-] conformer 2, 3.3 kJ/mol
N 0.496 -0.680 -3.279
C 1.185 -0.218 -2.100
C 0.317 -0.343 -0.875
O -0.871 -0.589 -0.981
C 1.017 -0.090 0.407
C 0.517 -0.013 1.649
C -0.901 -0.182 2.137
O -1.722 -1.029 1.477
N -1.469 1.264 2.153
O -1.056 1.985 3.049
O -2.235 1.578 1.268
H 0.838 -0.223 -4.110
H -0.495 -0.500 -3.192
H 2.095 -0.799 -1.926
H 1.497 0.836 -2.125
H 2.081 0.085 0.302
H 1.214 0.243 2.437
H -0.889 -0.443 3.192
H -1.618 -0.884 0.516

19
NCC(=O)/C=C\[C@H](O)[N+](=O)[O-] conformer 3, 4.8 kJ/mol
N -2.496 0.982 2.301
C -1.112 1.216 1.969
C -0.550 0.386 0.829
O -1.236 -0.420 0.231
C 0.880 0.631 0.508
C 1.590 -0.037 -0.406
C 1.087 -1.150 -1.258
O 2.157 -1.932 -1.643
N 0.406 -0.602 -2.534
O -0.073 0.511 -2.524
O 0.369 -1.394 -3.465
H -2.624 0.010 2.551
H -3.068 1.124 1.479
H -0.966 2.268 1.707
H -0.483 1.045 2.847
H 1.373 1.411 1.074
H 2.632 0.207 -0.569
H 0.277 -1.704 -0.787
H 1.837 -2.550 -2.311

19
NCC(=O)/C=C\[C@H](O)[N+](=O)[O-] conformer 4, 5.7 kJ/mol
N 1.486 -0.726 2.363
C 0.032 -0.760 2.320
C -0.493 -0.309 0.972
O -1.455 -0.878 0.484
C 0.200 0.848 0.358
C 0.087 1.329 -0.889
C -0.748 0.828 -2.045
O -1.991 0.358 -1.786
N 0.141 -0.253 -2.716
O 1.070 0.168 -3.387
O -0.118 -1.417 -2.492
H 1.877 -1.509 1.857
H 1.815 -0.792 3.315
H -0.426 -1.728 2.533
H -0.350 -0.043 3.051
H 0.914 1.330 1.012
H 0.715 2.173 -1.144
H -0.807 1.595 -2.811
H -1.949 -0.215 -0.995